**Computed conformers (isolated molecules, atoms numbered as in the SMILES, hydrogens last, from a machine-learned potential, ±0.4 kJ/mol)**

N=C(CO)C1CCC1

| conformer | shape | ΔE (kJ/mol) |
| --- | --- | --- |
| 1 | N1-C2-C3-O4 -1°; C2-C3-O4-H12 1°; N1-C2-C5-C6 10°; hydrogen bond O4-H···N1 1.99 Å | 0.00 |
| 2 | N1-C2-C3-O4 0°; C2-C3-O4-H12 0°; N1-C2-C5-C6 51°; hydrogen bond O4-H···N1 2.00 Å | 4.02 |
| 3 | N1-C2-C3-O4 5°; C2-C3-O4-H12 -5°; N1-C2-C5-C6 152°; hydrogen bond O4-H···N1 1.97 Å | 5.15 |
| 4 | N1-C2-C3-O4 -7°; C2-C3-O4-H12 -76°; N1-C2-C5-C6 93°; hydrogen bond N1-H···O4 2.26 Å | 12.65 |

N=C(CO)CC(F)F

| conformer | shape | ΔE (kJ/mol) |
| --- | --- | --- |
| 1 | N1-C2-C3-O4 0°; C2-C3-O4-H12 0°; N1-C2-C5-C6 64°; C2-C5-C6-F7 175°; hydrogen bond O4-H···N1 2.00 Å | 0.00 |
| 2 | N1-C2-C3-O4 -1°; C2-C3-O4-H12 2°; N1-C2-C5-C6 83°; C2-C5-C6-F7 65°; hydrogen bond O4-H···N1 2.01 Å | 0.66 |
| 3 | N1-C2-C3-O4 1°; C2-C3-O4-H12 -171°; N1-C2-C5-C6 78°; C2-C5-C6-F7 64°; hydrogen bond N1-H···O4 2.16 Å | 1.63 |
| 4 | N1-C2-C3-O4 -7°; C2-C3-O4-H12 165°; N1-C2-C5-C6 -128°; C2-C5-C6-F7 -70°; hydrogen bond N1-H···O4 2.13 Å | 7.48 |
| 5 | N1-C2-C3-O4 138°; C2-C3-O4-H12 85°; N1-C2-C5-C6 119°; C2-C5-C6-F7 -49° | 11.23 |

N=C(CO)CCCO

| conformer | shape | ΔE (kJ/mol) |
| --- | --- | --- |
| 1 | N1-C2-C3-O4 5°; C2-C3-O4-H12 -177°; N1-C2-C5-C6 19°; C2-C5-C6-C7 -72°; C5-C6-C7-O8 86°; hydrogen bond N1-H···O4 2.12 Å; hydrogen bond O8-H···N1 1.86 Å | 0.00 |
| 2 | N1-C2-C3-O4 0°; C2-C3-O4-H12 177°; N1-C2-C5-C6 11°; C2-C5-C6-C7 -86°; C5-C6-C7-O8 55°; hydrogen bond N1-H···O4 2.13 Å; hydrogen bond O8-H···N1 1.96 Å | 1.29 |
| 3 | N1-C2-C3-O4 -133°; C2-C3-O4-H12 47°; N1-C2-C5-C6 59°; C2-C5-C6-C7 70°; C5-C6-C7-O8 -59°; hydrogen bond O4-H···O8 1.93 Å | 1.30 |
| 4 | N1-C2-C3-O4 5°; C2-C3-O4-H12 79°; N1-C2-C5-C6 -86°; C2-C5-C6-C7 77°; C5-C6-C7-O8 -70°; hydrogen bond N1-H···O4 2.25 Å; hydrogen bond O8-H···N1 2.01 Å | 2.09 |
| 5 | N1-C2-C3-O4 16°; C2-C3-O4-H12 75°; N1-C2-C5-C6 -70°; C2-C5-C6-C7 -60°; C5-C6-C7-O8 63°; hydrogen bond N1-H···O4 2.28 Å | 5.82 |

N=C(CO)CF

| conformer | shape | ΔE (kJ/mol) |
| --- | --- | --- |
| 1 | N1-C2-C3-O4 1°; C2-C3-O4-H10 -1°; N1-C2-C5-F6 0°; hydrogen bond O4-H···N1 2.01 Å | 0.00 |
| 2 | N1-C2-C3-O4 -4°; C2-C3-O4-H10 171°; N1-C2-C5-F6 -150°; hydrogen bond N1-H···O4 2.16 Å | 11.15 |
| 3 | N1-C2-C3-O4 -3°; C2-C3-O4-H10 -87°; N1-C2-C5-F6 142°; hydrogen bond N1-H···O4 2.24 Å | 11.49 |
| 4 | N1-C2-C3-O4 140°; C2-C3-O4-H10 78°; N1-C2-C5-F6 142° | 19.92 |

N=C(CO)Cc1ccc(F)cc1

| conformer | shape | ΔE (kJ/mol) |
| --- | --- | --- |
| 1 | N1-C2-C3-O4 -1°; C2-C3-O4-H16 2°; N1-C2-C5-C6 -1°; C2-C5-C6-C7 87°; hydrogen bond O4-H···N1 2.00 Å | 0.00 |
| 2 | N1-C2-C3-O4 0°; C2-C3-O4-H16 -2°; N1-C2-C5-C6 -116°; C2-C5-C6-C7 61°; hydrogen bond O4-H···N1 2.00 Å | 5.27 |
| 3 | N1-C2-C3-O4 2°; C2-C3-O4-H16 -2°; N1-C2-C5-C6 123°; C2-C5-C6-C7 -68°; hydrogen bond O4-H···N1 2.00 Å | 5.47 |
| 4 | N1-C2-C3-O4 2°; C2-C3-O4-H16 -170°; N1-C2-C5-C6 112°; C2-C5-C6-C7 -62°; hydrogen bond N1-H···O4 2.15 Å | 11.86 |
| 5 | N1-C2-C3-O4 -3°; C2-C3-O4-H16 -78°; N1-C2-C5-C6 -107°; C2-C5-C6-C7 65°; hydrogen bond N1-H···O4 2.26 Å | 11.90 |

N=C(CO)Cc1ccco1

| conformer | shape | ΔE (kJ/mol) |
| --- | --- | --- |
| 1 | N1-C2-C3-O4 -3°; C2-C3-O4-H14 4°; N1-C2-C5-C6 -15°; C2-C5-C6-C7 98°; hydrogen bond O4-H···N1 2.00 Å | 0.00 |
| 2 | N1-C2-C3-O4 -1°; C2-C3-O4-H14 1°; N1-C2-C5-C6 -122°; C2-C5-C6-C7 92°; hydrogen bond O4-H···N1 2.00 Å | 5.97 |
| 3 | N1-C2-C3-O4 4°; C2-C3-O4-H14 81°; N1-C2-C5-C6 -116°; C2-C5-C6-C7 88°; hydrogen bond N1-H···O4 2.25 Å | 11.90 |
| 4 | N1-C2-C3-O4 -3°; C2-C3-O4-H14 -81°; N1-C2-C5-C6 130°; C2-C5-C6-C7 121°; hydrogen bond N1-H···O4 2.24 Å | 12.01 |